A relaxed molecule: computed positions (Å); atoms in the order of the SMILES, hydrogens last

## CC#Cc1ccc(-c2ccc(C)cc2)o1

atom x y z
C1 -5.544 -2.690 -0.403
C2 -4.106 -2.506 -0.248
C3 -2.916 -2.348 -0.117
C4 -1.524 -2.174 0.040
C5 -0.503 -3.053 0.253
C6 0.687 -2.275 0.325
C7 0.313 -0.974 0.151
C8 1.051 0.280 0.112
C9 0.392 1.493 -0.101
C10 1.105 2.683 -0.138
C11 2.488 2.705 0.032
C12 3.256 3.993 -0.041
C13 3.140 1.490 0.249
C14 2.438 0.295 0.287
O15 -1.034 -0.900 -0.024
H16 -6.064 -1.748 -0.241
H17 -5.785 -3.044 -1.404
H18 -5.919 -3.414 0.318
H19 -0.602 -4.119 0.341
H20 1.688 -2.636 0.485
H21 -0.681 1.497 -0.232
H22 0.576 3.612 -0.302
H23 3.566 4.202 -1.066
H24 4.154 3.951 0.574
H25 2.648 4.831 0.298
H26 4.213 1.481 0.392
H27 2.968 -0.632 0.461

Bonds of each atom but hydrogen, with their lengths:
C1: C2 1.458, H16 1.088, H17 1.089, H18 1.088
C2: C1 1.458, C3 1.208
C3: C2 1.208, C4 1.412
C4: C3 1.412, C5 1.364, O15 1.366
C5: C4 1.364, C6 1.424, H19 1.074
C6: C5 1.424, C7 1.365, H20 1.076
C7: C6 1.365, C8 1.456, O15 1.360
C8: C7 1.456, C9 1.397, C14 1.398
C9: C8 1.397, C10 1.388, H21 1.081
C10: C9 1.388, C11 1.394, H22 1.082
C11: C10 1.394, C12 1.501, C13 1.396
C12: C11 1.501, H23 1.091, H24 1.089, H25 1.089
C13: C11 1.396, C14 1.386, H26 1.083
C14: C8 1.398, C13 1.386, H27 1.082
O15: C4 1.366, C7 1.360

Angles: C1–C2–C3 180°, C2–C3–C4 180°, C3–C4–C5 133°, C3–C4–O15 118°, C5–C4–O15 110°, C4–C5–C6 106°, C5–C6–C7 107°, C6–C7–C8 133°, C6–C7–O15 110°, C8–C7–O15 117°, C7–C8–C9 121°, C7–C8–C14 121°, C9–C8–C14 119°, C8–C9–C10 120°, C9–C10–C11 121°, C10–C11–C12 121°, C10–C11–C13 118°, C12–C11–C13 121°, C11–C13–C14 121°, C8–C14–C13 121°, C4–O15–C7 107°